## Bond dissociation enthalpies, computed (isolated molecules, 298.15 K, from a machine-learned potential, ±0.5 kcal/mol)

### CCC(C)(C)c1ccc(F)cc1

| bond | radicals formed | bond dissociation enthalpy (kcal/mol) |
| --- | --- | --- |
| C-C | [CH2]C + C[C](C)c1ccc(F)cc1 | 74.8 |
| C-C | CC[C](C)c1ccc(F)cc1 + [CH3] | 76.0 |
| C-C | [CH3] + [CH2]C(C)(C)c1ccc(F)cc1 | 89.8 |
| C-H | C[CH]C(C)(C)c1ccc(F)cc1 + [H] | 98.7 |
| C-C | CC[C](C)C + Fc1cc[c]cc1 | 99.5 |
| C-H | [CH2]CC(C)(C)c1ccc(F)cc1 + [H] | 100.9 |
| C-H | [CH2]C(C)(CC)c1ccc(F)cc1 + [H] | 102.0 |
| C-H | CCC(C)(C)c1[c]cc(F)cc1 + [H] | 111.6 |
| C-H | CCC(C)(C)c1c[c]c(F)cc1 + [H] | 114.8 |
| C-F | CCC(C)(C)c1cc[c]cc1 + [F] | 126.7 |

### CCC(C)(C)c1ccc(N)cc1

| bond | radicals formed | bond dissociation enthalpy (kcal/mol) |
| --- | --- | --- |
| C-C | [CH2]C + C[C](C)c1ccc(N)cc1 | 74.2 |
| C-C | CC[C](C)c1ccc(N)cc1 + [CH3] | 75.3 |
| C-C | [CH3] + [CH2]C(C)(C)c1ccc(N)cc1 | 89.7 |
| N-H | CCC(C)(C)c1ccc([NH])cc1 + [H] | 89.9 |
| C-H | C[CH]C(C)(C)c1ccc(N)cc1 + [H] | 98.7 |
| C-C | CC[C](C)C + Nc1cc[c]cc1 | 99.3 |
| C-H | [CH2]CC(C)(C)c1ccc(N)cc1 + [H] | 100.8 |
| C-H | [CH2]C(C)(CC)c1ccc(N)cc1 + [H] | 102.1 |
| C-N | CCC(C)(C)c1cc[c]cc1 + [NH2] | 104.0 |
| C-H | CCC(C)(C)c1[c]cc(N)cc1 + [H] | 111.1 |
| C-H | CCC(C)(C)c1c[c]c(N)cc1 + [H] | 112.8 |

### CCC(C)(C)c1ccc([N+](=O)[O-])cc1

| bond | radicals formed | bond dissociation enthalpy (kcal/mol) |
| --- | --- | --- |
| C-C | [CH2]C + C[C](C)c1ccc([N+](=O)[O-])cc1 | 73.6 |
| C-C | CC[C](C)c1ccc([N+](=O)[O-])cc1 + [CH3] | 74.5 |
| C-N | CCC(C)(C)c1cc[c]cc1 + O=[N+][O-] | 74.6 |
| C-C | [CH3] + [CH2]C(C)(C)c1ccc([N+](=O)[O-])cc1 | 89.9 |
| C-H | C[CH]C(C)(C)c1ccc([N+](=O)[O-])cc1 + [H] | 98.7 |
| C-C | CC[C](C)C + O=[N+]([O-])c1cc[c]cc1 | 100.1 |
| C-H | [CH2]CC(C)(C)c1ccc([N+](=O)[O-])cc1 + [H] | 101.1 |
| C-H | [CH2]C(C)(CC)c1ccc([N+](=O)[O-])cc1 + [H] | 102.2 |
| C-H | CCC(C)(C)c1[c]cc([N+](=O)[O-])cc1 + [H] | 112.0 |
| C-H | CCC(C)(C)c1c[c]c([N+](=O)[O-])cc1 + [H] | 115.2 |

### C#CC(C)(C)CC#N

| bond | radicals formed | bond dissociation enthalpy (kcal/mol) |
| --- | --- | --- |
| C-C | C#C[C](C)C + [CH2]C#N | 70.2 |
| C-C | C#C[C](C)CC#N + [CH3] | 78.8 |
| C-H | C#CC(C)(C)[CH]C#N + [H] | 94.8 |
| C-H | C#CC([CH2])(C)CC#N + [H] | 103.5 |
| C-C | [C]#C + C[C](C)CC#N | 122.4 |
| C-C | C#CC([CH2])(C)C + [C]#N | 122.5 |
| C-H | [C]#CC(C)(C)CC#N + [H] | 133.5 |

### C#CC(C)(C)CC(C)=O

| bond | radicals formed | bond dissociation enthalpy (kcal/mol) |
| --- | --- | --- |
| C-C | C#C[C](C)C + [CH2]C(C)=O | 69.6 |
| C-C | C#C[C](C)CC(C)=O + [CH3] | 75.4 |
| C-C | C#CC([CH2])(C)C + C[C]=O | 83.8 |
| C-C | C#CC(C)(C)C[C]=O + [CH3] | 84.1 |
| C-H | C#CC(C)(C)[CH]C(C)=O + [H] | 93.3 |
| C-H | C#CC(C)(C)CC([CH2])=O + [H] | 95.6 |
| C-H | C#CC([CH2])(C)CC(C)=O + [H] | 103.1 |
| C-C | [C]#C + C[C](C)CC(C)=O | 120.5 |
| C-H | [C]#CC(C)(C)CC(C)=O + [H] | 133.2 |

### C#CC(C)(C)CC(C)C

| bond | radicals formed | bond dissociation enthalpy (kcal/mol) |
| --- | --- | --- |
| C-C | C#C[C](C)C + [CH2]C(C)C | 74.2 |
| C-C | C#C[C](C)CC(C)C + [CH3] | 74.5 |
| C-C | C#CC(C)(C)C[CH]C + [CH3] | 86.2 |
| C-C | C#CC([CH2])(C)C + C[CH]C | 87.1 |
| C-H | C#CC(C)(C)C[C](C)C + [H] | 95.2 |
| C-H | C#CC(C)(C)[CH]C(C)C + [H] | 98.5 |
| C-H | C#CC(C)(C)CC([CH2])C + [H] | 101.2 |
| C-H | C#CC([CH2])(C)CC(C)C + [H] | 102.6 |
| C-C | [C]#C + C[C](C)CC(C)C | 120.4 |
| C-H | [C]#CC(C)(C)CC(C)C + [H] | 132.4 |

### C#CC(C)(C)CCN

| bond | radicals formed | bond dissociation enthalpy (kcal/mol) |
| --- | --- | --- |
| C-C | C#C[C](C)CCN + [CH3] | 75.9 |
| C-C | C#C[C](C)C + [CH2]CN | 75.9 |
| C-C | C#CC([CH2])(C)C + [CH2]N | 83.0 |
| C-N | C#CC(C)(C)C[CH2] + [NH2] | 84.8 |
| C-H | C#CC(C)(C)C[CH]N + [H] | 91.5 |
| N-H | C#CC(C)(C)CC[NH] + [H] | 99.4 |
| C-H | C#CC(C)(C)[CH]CN + [H] | 100.4 |
| C-H | C#CC([CH2])(C)CCN + [H] | 102.8 |
| C-C | [C]#C + C[C](C)CCN | 122.0 |
| C-H | [C]#CC(C)(C)CCN + [H] | 133.0 |

### C#CC(C)(C)CCc1ccccc1

| bond | radicals formed | bond dissociation enthalpy (kcal/mol) |
| --- | --- | --- |
| C-C | C#C[C](C)CCc1ccccc1 + [CH3] | 76.1 |
| C-C | C#C[C](C)C + [CH2]Cc1ccccc1 | 76.8 |
| C-C | C#CC([CH2])(C)C + [CH2]c1ccccc1 | 78.9 |
| C-H | C#CC(C)(C)C[CH]c1ccccc1 + [H] | 88.0 |
| C-H | C#CC(C)(C)[CH]Cc1ccccc1 + [H] | 100.1 |
| C-C | C#CC(C)(C)C[CH2] + [c]1ccccc1 | 102.6 |
| C-H | C#CC([CH2])(C)CCc1ccccc1 + [H] | 102.7 |
| C-H | C#CC(C)(C)CCc1c[c]ccc1 + [H] | 112.4 |
| C-H | C#CC(C)(C)CCc1[c]cccc1 + [H] | 112.5 |
| C-H | C#CC(C)(C)CCc1cc[c]cc1 + [H] | 112.8 |
| C-C | [C]#C + C[C](C)CCc1ccccc1 | 121.9 |
| C-H | [C]#CC(C)(C)CCc1ccccc1 + [H] | 133.0 |